Calculated reaction thermochemistry (isolated molecules, 298.15 K, ±2 kJ/mol)

reaction: type | reaction enthalpy (kJ/mol) | Gibbs energy of reaction (kJ/mol)
- BrC1C=CC=C1 + water, O ⇌ OC1C=CC(Br)C1: addition of water to the C=C bond | -39.5 | 8.0
- BrC1C=CC=C1 + water, O ⇌ OC1CC=CC1Br: addition of water to the C=C bond | -41.9 | 6.6
- NC1CC(CO)CO1 + chlorine, ClCl ⇌ NC1CC(CO)C(Cl)O1 + hydrogen chloride, Cl: chlorination of a saturated carbon | -147.6 | -147.6
- NC1CC(CO)CO1 + methane, C ⇌ CC1COC(N)C1 + methanol, CO: exchange of groups with methane | 27.1 | 14.6
- C=CCc1ccncn1 + hydrogen chloride, Cl ⇌ ClCCCc1ccncn1: addition of hydrogen chloride to the C=C bond | -69.1 | -22.4
- C=CCc1ccncn1 + chlorine, ClCl ⇌ C=CCc1ncncc1Cl + hydrogen chloride, Cl: chlorination of the aromatic ring | -117.4 | -114.4
- C=C=Cc1cccs1 + bromine, BrBr ⇌ C=C(Br)C(Br)c1cccs1: addition of bromine to the C=C bond | -140.3 | -90.6
- C=C=Cc1cccs1 + 1,3-butadiene, C=CC=C ⇌ C1=CCC(=Cc2cccs2)CC1: Diels-Alder reaction with 1,3-butadiene | -212.8 | -149.5
- C[SiH2]SC + chlorine, ClCl ⇌ C[SiH2]SCCl + hydrogen chloride, Cl: chlorination of a saturated carbon | -112.5 | -108.5
- C[SiH2]SC + chlorine, ClCl ⇌ CS[SiH2]CCl + hydrogen chloride, Cl: chlorination of a saturated carbon | -101.0 | -98.0
- N#CC1CNCSC1 + methane, C ⇌ hydrogen cyanide, C#N + CC1CNCSC1: exchange of groups with methane | 33.9 | 32.7
- N#CC1CNCSC1 + water, O ⇌ NC(=O)C1CNCSC1: addition of water to the C≡N bond | -73.0 | -27.5
- O=[N+]([O-])CCCF + chlorine, ClCl ⇌ O=[N+]([O-])CC(Cl)CF + hydrogen chloride, Cl: chlorination of a saturated carbon | -112.6 | -110.1
- O=[N+]([O-])CCCF + methane, C ⇌ CCCF + nitromethane, C[N+](=O)[O-]: exchange of groups with methane | 17.8 | 6.8
- CCN(C)C(=O)CCl + methane, C ⇌ chloroethane, CCCl + CCN(C)C=O: exchange of groups with methane | 10.4 | 1.6
- CCN(C)C(=O)CCl + water, O ⇌ CCN(C)C(=O)CO + hydrogen chloride, Cl: exchange of chlorine for hydroxyl | 2.6 | 5.5
- O=[N+]([O-])c1nccnn1 + nitric acid, O[N+](=O)[O-] ⇌ O=[N+]([O-])c1cnc([N+](=O)[O-])nn1 + water, O: nitration of the aromatic ring with nitric acid | -79.9 | -74.4
- O=[N+]([O-])c1nccnn1 + 3 hydrogen, [H][H] ⇌ Nc1nccnn1 + 2 water, O: reduction of the nitro group with hydrogen | -539.3 | -524.2
- Cc1cc(C=O)on1 + chlorine, ClCl ⇌ O=Cc1cc(CCl)no1 + hydrogen chloride, Cl: chlorination of a saturated carbon | -102.3 | -100.4
- Cc1cc(C=O)on1 + hydrogen cyanide, C#N ⇌ Cc1cc(C(O)C#N)on1: addition of hydrogen cyanide to the carbonyl group | -42.7 | 2.2
- FC(F)(F)OC1CCO1 + chlorine, ClCl ⇌ FC(F)(F)OC1CC(Cl)O1 + hydrogen chloride, Cl: chlorination of a saturated carbon | -134.1 | -129.6
- FC(F)(F)OC1CCO1 + chlorine, ClCl ⇌ FC(F)(F)OC1(Cl)CCO1 + hydrogen chloride, Cl: chlorination of a saturated carbon | -119.0 | -114.8
- N#CC=CC[SiH3] + water, O ⇌ NC(=O)C=CC[SiH3]: addition of water to the C≡N bond | -70.3 | -27.8
- N#CC=CC[SiH3] + hydrogen bromide, Br ⇌ N#CCC(Br)C[SiH3]: addition of hydrogen bromide to the C=C bond | -55.1 | -10.5